Calculated reaction enthalpies from bond strengths (gas phase, 298.15 K, bond dissociation enthalpies in kJ/mol, machine-learned potential, ±2 kJ/mol)

N#CCCCCCl + hydrogen ([H][H]) → chloromethane (CCl) + CCCC#N
Broken: C-C in N#CCCCCCl 372.9, H-H in hydrogen ([H][H]) 435.4
Formed: C-H in chloromethane (CCl) 414.8, C-H in CCCC#N 426.5
ΔH = 808.3 - 841.3 = -33.0 kJ/mol

C=Cc1ccc(F)[nH]1 + hydrogen peroxide (OO) → Oc1ccc(F)[nH]1 + vinyl alcohol (C=CO)
Broken: C-C in C=Cc1ccc(F)[nH]1 527.0, O-O in hydrogen peroxide (OO) 209.5
Formed: C-O in Oc1ccc(F)[nH]1 481.7, C-O in vinyl alcohol (C=CO) 458.8
ΔH = 736.5 - 940.5 = -204.0 kJ/mol